Enthalpies of homolysis (computed, gas phase, 298.15 K, ±0.02 eV)

**C#CC1CCCC(C=C)C1**

bond  radicals formed            enthalpy of homolysis (eV)
C-H   C#CC1CCC[C](C=C)C1 + [H]   3.628
C-H   C#C[C]1CCCC(C=C)C1 + [H]   3.778
C-H   C#CC1C[CH]CC(C=C)C1 + [H]  4.291
C-H   C#CC1CC[CH]C(C=C)C1 + [H]  4.320
C-C   C#CC1C[CH]CCC1 + [CH]=C    4.326
C-H   C#CC1[CH]C(C=C)CCC1 + [H]  4.355
C-H   C#CC1[CH]CCC(C=C)C1 + [H]  4.358
C-H   C#CC1CCCC([C]=C)C1 + [H]   4.681
C-H   [CH]=CC1CCCC(C#C)C1 + [H]  4.832
C-C   [C]#C + C=CC1C[CH]CCC1     5.393
C-H   [C]#CC1CCCC(C=C)C1 + [H]   5.769

**CSCNC(=O)C(CC(=O)O)C(C)C**

bond  radicals formed                     enthalpy of homolysis (eV)
C-S   C[S] + [CH2]NC(=O)C(CC(=O)O)C(C)C   2.924
C-S   [CH3] + CC(C)C(CC(=O)O)C(=O)NC[S]   3.233
C-C   CSCNC(=O)[CH]C(C)C + [CH2]C(=O)O    3.453
C-C   CSCNC(=O)[CH]CC(=O)O + C[CH]C       3.494
C-C   C[CH]C(CC(=O)O)C(=O)NCSC + [CH3]    3.768
C-C   CSCN[C]=O + CC(C)[CH]CC(=O)O        3.792
C-H   CS[CH]NC(=O)C(CC(=O)O)C(C)C + [H]   3.896
C-N   [CH2]SC + CC(C)C(CC(=O)O)C([NH])=O  3.909
C-H   CSCNC(=O)[C](CC(=O)O)C(C)C + [H]    3.945
C-H   CSCNC(=O)C([CH]C(=O)O)C(C)C + [H]   3.979
C-C   [CH2]C(C(=O)NCSC)C(C)C + O=[C]O     4.022
C-H   [CH2]SCNC(=O)C(CC(=O)O)C(C)C + [H]  4.049
C-H   CSCNC(=O)C(CC(=O)O)[C](C)C + [H]    4.139
C-N   CSC[NH] + CC(C)C([C]=O)CC(=O)O      4.259
C-H   [CH2]C(C)C(CC(=O)O)C(=O)NCSC + [H]  4.427
N-H   CSC[N]C(=O)C(CC(=O)O)C(C)C + [H]    4.620
C-O   CSCNC(=O)C(C[C]=O)C(C)C + [OH]      4.720
O-H   CSCNC(=O)C(CC([O])=O)C(C)C + [H]    4.759

**Fc1[nH]ncc1C(F)F**

bond  radicals formed            enthalpy of homolysis (eV)
C-H   F[C](F)c1cn[nH]c1F + [H]   4.395
N-H   FC1=C(C(F)F)C=N[N]1 + [H]  4.504
C-F   F[CH]c1cn[nH]c1F + [F]     4.829
C-C   Fc1[c]cn[nH]1 + F[CH]F     4.922
C-H   Fc1[nH]n[c]c1C(F)F + [H]   5.115
C-F   [F] + FC(F)c1[c][nH]nc1    5.533

**N#CN1CCOC(CO)C1**

bond  radicals formed            enthalpy of homolysis (eV)
C-C   N#CN1C[CH]OCC1 + [CH2]O    3.785
C-H   N#CN1CCOC([CH]O)C1 + [H]   4.133
C-H   N#CN1[CH]C(CO)OCC1 + [H]   4.149
C-O   [CH2]C1CN(C#N)CCO1 + [OH]  4.150
C-H   N#CN1[CH]COC(CO)C1 + [H]   4.151
C-H   N#CN1CCO[C](CO)C1 + [H]    4.217
C-H   N#CN1C[CH]OC(CO)C1 + [H]   4.291
O-H   N#CN1CCOC(C[O])C1 + [H]    4.624
C-N   [C]#N + OCC1C[N]CCO1       4.732

**C=COc1cc(C(=O)O)cnc1Br**

bond  radicals formed                  enthalpy of homolysis (eV)
C-Br  C=COc1[c]ncc(C(=O)O)c1 + [Br]    3.265
C-O   C=C[O] + O=C(O)c1c[c]c(Br)nc1    3.420
C-O   [CH]=C + [O]c1cc(C(=O)O)cnc1Br   3.482
C-C   C=COc1c[c]cnc1Br + O=[C]O        4.631
C-H   C=[C]Oc1cc(C(=O)O)cnc1Br + [H]   4.754
C-O   C=COc1cc([C]=O)cnc1Br + [OH]     4.777
C-H   C=COc1cc(C(=O)O)[c]nc1Br + [H]   4.778
O-H   C=COc1cc(C([O])=O)cnc1Br + [H]   4.811
C-H   [CH]=COc1cc(C(=O)O)cnc1Br + [H]  4.943
C-H   C=COc1[c]c(C(=O)O)cnc1Br + [H]   4.993

**NCNC(=O)C(N)S**

bond  radicals formed           enthalpy of homolysis (eV)
C-S   N[CH]C(=O)NCN + [SH]      2.714
C-N   NCNC(=O)[CH]S + [NH2]     3.204
C-C   NCN[C]=O + N[CH]S         3.434
C-H   NCNC(=O)[C](N)S + [H]     3.514
C-N   [NH2] + [CH2]NC(=O)C(N)S  3.580
S-H   NCNC(=O)C(N)[S] + [H]     3.865
C-H   N[CH]NC(=O)C(N)S + [H]    4.032
C-N   [CH2]N + [NH]C(=O)C(N)S   4.135
C-N   [NH]CN + NC(S)[C]=O       4.332
N-H   [NH]C(S)C(=O)NCN + [H]    4.425
N-H   [NH]CNC(=O)C(N)S + [H]    4.433
N-H   NC[N]C(=O)C(N)S + [H]     4.792